Calculated positions (Å), relaxed molecules. Atoms in the order of the SMILES, hydrogens last

C1: at (-2.997, 1.538, 1.623)
C2: at (-2.880, 0.544, 0.737)
C3: at (-1.899, 0.580, -0.339)
N4: at (-1.775, -0.391, -1.155)
C5: at (-0.731, -0.279, -2.152)
C6: at (0.424, -1.226, -1.805)
C7: at (1.160, -0.778, -0.573)
C8: at (0.767, -1.206, 0.695)
C9: at (1.411, -0.738, 1.835)
C10: at (2.460, 0.168, 1.723)
C11: at (2.863, 0.600, 0.463)
C12: at (2.214, 0.130, -0.673)
H13: at (-2.361, 2.413, 1.562)
H14: at (-3.722, 1.503, 2.422)
H15: at (-3.505, -0.337, 0.787)
H16: at (-1.270, 1.476, -0.406)
H17: at (-1.151, -0.572, -3.115)
H18: at (-0.349, 0.746, -2.235)
H19: at (0.019, -2.228, -1.664)
H20: at (1.110, -1.259, -2.653)
H21: at (-0.056, -1.902, 0.786)
H22: at (1.093, -1.079, 2.810)
H23: at (2.964, 0.530, 2.608)
H24: at (3.681, 1.301, 0.366)
H25: at (2.530, 0.470, -1.651)

Bonds of each atom but hydrogen, with their lengths:
C1: C2 1.337, H13 1.083, H14 1.079
C2: C1 1.337, C3 1.457, H15 1.081
C3: C2 1.457, N4 1.274, H16 1.097
N4: C3 1.274, C5 1.448
C5: N4 1.448, C6 1.533, H17 1.091, H18 1.097
C6: C5 1.533, C7 1.503, H19 1.090, H20 1.091
C7: C6 1.503, C8 1.395, C12 1.395
C8: C7 1.395, C9 1.390, H21 1.082
C9: C8 1.390, C10 1.391, H22 1.081
C10: C9 1.391, C11 1.392, H23 1.081
C11: C10 1.392, C12 1.390, H24 1.082
C12: C7 1.395, C11 1.390, H25 1.083

Double bonds: C1=C2, C3=N4
Aromatic bonds: C7:C8, C7:C12, C8:C9, C9:C10, C10:C11, C11:C12

SMILES: C=C/C=N/CCc1ccccc1

C1: at (3.442, 2.485, -2.403)
O2: at (2.530, 2.445, -1.298)
C3: at (2.538, 1.297, -0.631)
O4: at (3.217, 0.338, -0.904)
C5: at (1.598, 1.274, 0.535)
N6: at (0.904, 2.285, 0.853)
C7: at (0.038, 2.187, 1.961)
O8: at (0.417, 2.372, 3.091)
C9: at (-1.391, 1.861, 1.580)
C10: at (-1.465, 0.422, 1.136)
C11: at (-1.300, -0.608, 2.069)
C12: at (-1.291, -1.932, 1.672)
C13: at (-1.445, -2.260, 0.322)
O14: at (-1.418, -3.586, 0.031)
C15: at (-1.523, -3.944, -1.333)
C16: at (-1.612, -1.250, -0.619)
C17: at (-1.617, 0.082, -0.201)
H18: at (3.304, 3.460, -2.855)
H19: at (4.461, 2.363, -2.050)
H20: at (3.210, 1.693, -3.110)
H21: at (1.577, 0.323, 1.066)
H22: at (-2.009, 2.042, 2.456)
H23: at (-1.706, 2.522, 0.772)
H24: at (-1.170, -0.364, 3.115)
H25: at (-1.163, -2.731, 2.387)
H26: at (-0.715, -3.503, -1.919)
H27: at (-1.445, -5.025, -1.365)
H28: at (-2.483, -3.635, -1.750)
H29: at (-1.739, -1.476, -1.666)
H30: at (-1.739, 0.864, -0.940)

Bonds of each atom but hydrogen, with their lengths:
C1: O2 1.433, H18 1.084, H19 1.085, H20 1.087
O2: C1 1.433, C3 1.328
C3: O2 1.328, O4 1.206, C5 1.498
O4: C3 1.206
C5: C3 1.498, N6 1.267, H21 1.089
N6: C5 1.267, C7 1.410
C7: N6 1.410, O8 1.206, C9 1.514
O8: C7 1.206
C9: C7 1.514, C10 1.508, H22 1.087, H23 1.090
C10: C9 1.508, C11 1.400, C17 1.388
C11: C10 1.400, C12 1.382, H24 1.082
C12: C11 1.382, C13 1.398, H25 1.080
C13: C12 1.398, O14 1.358, C16 1.390
O14: C13 1.358, C15 1.414
C15: O14 1.414, H26 1.091, H27 1.084, H28 1.091
C16: C13 1.390, C17 1.396, H29 1.079
C17: C10 1.388, C16 1.396, H30 1.083

Double bonds: C3=O4, C5=N6, C7=O8
Aromatic bonds: C10:C11, C10:C17, C11:C12, C12:C13, C13:C16, C16:C17

SMILES: COC(=O)/C=N/C(=O)Cc1ccc(OC)cc1